# Bond dissociation enthalpy by substituent, computed (isolated molecules, 298.15 K, from a machine-learned potential, ±0.5 kcal/mol)

| substituent | molecule | product | bond dissociation enthalpy (kcal/mol) |
| --- | --- | --- | --- |
| propynyl | C=CC(C#CC)OC(=O)Cc1ccc(C)cc1 | C=CC(C#CC)OC(=O)[CH]c1ccc(C)cc1 + [H] | 83.9 |
| chloromethyl | C=CC(CCl)OC(=O)Cc1ccc(C)cc1 | C=CC(CCl)OC(=O)[CH]c1ccc(C)cc1 + [H] | 84.0 |
| H | C=CCOC(=O)Cc1ccc(C)cc1 | C=CCOC(=O)[CH]c1ccc(C)cc1 + [H] | 84.5 |
| acetamido | C=CC(NC(C)=O)OC(=O)Cc1ccc(C)cc1 | C=CC(NC(C)=O)OC(=O)[CH]c1ccc(C)cc1 + [H] | 84.9 |
| isopropenyl | C=CC(OC(=O)Cc1ccc(C)cc1)C(=C)C | C=CC(OC(=O)[CH]c1ccc(C)cc1)C(=C)C + [H] | 85.4 |
| cyclobutyl | C=CC(OC(=O)Cc1ccc(C)cc1)C1CCC1 | C=CC(OC(=O)[CH]c1ccc(C)cc1)C1CCC1 + [H] | 86.1 |

| substituent | molecule | product | bond dissociation enthalpy (kcal/mol) |
| --- | --- | --- | --- |
| cyclopropyl | CC(=O)CNC(=O)NCC1CC1 | [CH2]C(C)=O + [NH]C(=O)NCC1CC1 | 86.1 |
| vinyl | C=CCNC(=O)NCC(C)=O | C=CCNC([NH])=O + [CH2]C(C)=O | 86.3 |
| mercapto | CC(=O)CNC(=O)NCS | [CH2]C(C)=O + [NH]C(=O)NCS | 86.5 |
| methoxy | COCNC(=O)NCC(C)=O | COCNC([NH])=O + [CH2]C(C)=O | 86.7 |
| ethynyl | C#CCNC(=O)NCC(C)=O | C#CCNC([NH])=O + [CH2]C(C)=O | 86.8 |
| benzyl | CC(=O)CNC(=O)NCCc1ccccc1 | [CH2]C(C)=O + [NH]C(=O)NCCc1ccccc1 | 86.9 |
| acetoxy | CC(=O)CNC(=O)NCOC(C)=O | [CH2]C(C)=O + CC(=O)OCNC([NH])=O | 87.1 |
| dimethylamino | CC(=O)CNC(=O)NCN(C)C | [CH2]C(C)=O + CN(C)CNC([NH])=O | 87.7 |
| trifluoromethyl | CC(=O)CNC(=O)NCC(F)(F)F | [CH2]C(C)=O + [NH]C(=O)NCC(F)(F)F | 87.8 |
| fluoro | CC(=O)CNC(=O)NCF | [CH2]C(C)=O + [NH]C(=O)NCF | 88.2 |
| cyano | CC(=O)CNC(=O)NCC#N | [CH2]C(C)=O + N#CCNC([NH])=O | 88.3 |
| methylsulfonyl | CC(=O)CNC(=O)NCS(C)(=O)=O | [CH2]C(C)=O + CS(=O)(=O)CNC([NH])=O | 88.7 |

| substituent | molecule | product | bond dissociation enthalpy (kcal/mol) |
| --- | --- | --- | --- |
| aminomethyl | CC1CC(=O)N(CN)C1 | CC1[CH]N(CN)C(=O)C1 + [H] | 92.4 |
| H | CC1CNC(=O)C1 | CC1[CH]NC(=O)C1 + [H] | 93.1 |
| hydroxymethyl | CC1CC(=O)N(CO)C1 | CC1[CH]N(CO)C(=O)C1 + [H] | 93.7 |
| methoxy | CON1CC(C)CC1=O | CON1[CH]C(C)CC1=O + [H] | 94.3 |
| bromo | CC1CC(=O)N(Br)C1 | CC1[CH]N(Br)C(=O)C1 + [H] | 94.5 |
| ethynyl | C#CN1CC(C)CC1=O | C#CN1[CH]C(C)CC1=O + [H] | 94.8 |
| mercapto | CC1CC(=O)N(S)C1 | CC1[CH]N(S)C(=O)C1 + [H] | 94.9 |
| acetyl | CC(=O)N1CC(C)CC1=O | CC(=O)N1[CH]C(C)CC1=O + [H] | 95.3 |
| acetoxy | CC(=O)ON1CC(C)CC1=O | CC(=O)ON1[CH]C(C)CC1=O + [H] | 95.7 |
| acetamido | CC(=O)NN1CC(C)CC1=O | CC(=O)NN1[CH]C(C)CC1=O + [H] | 95.8 |
| nitro | CC1CC(=O)N([N+](=O)[O-])C1 | CC1[CH]N([N+](=O)[O-])C(=O)C1 + [H] | 95.8 |
| carboxy | CC1CC(=O)N(C(=O)O)C1 | CC1[CH]N(C(=O)O)C(=O)C1 + [H] | 96.1 |